Relaxed molecules: calculated positions (Å); atoms in the order of the SMILES, hydrogens last

# CC(=O)/C=C\c1cccc(-c2cccs2)c1

Angles: C1–C2–O3 122°, C1–C2–C4 118°, O3–C2–C4 120°, C2–C4–C5 126°, C4–C5–C6 126°, C5–C6–C7 120°, C5–C6–C16 121°, C7–C6–C16 119°, C6–C7–C8 120°, C7–C8–C9 120°, C8–C9–C10 120°, C9–C10–C11 122°, C9–C10–C16 119°, C11–C10–C16 120°, C10–C11–C12 128°, C10–C11–S15 122°, C12–C11–S15 111°, C11–C12–C13 113°, C12–C13–C14 112°, C13–C14–S15 112°, C11–S15–C14 92°, C6–C16–C10 121°

C4=C5 Z: C2 and C6 on the same side

{"atoms": ["C", "C", "O", "C", "C", "C", "C", "C", "C", "C", "C", "C", "C", "C", "S", "C", "H", "H", "H", "H", "H", "H", "H", "H", "H", "H", "H", "H"],
 "positions": [[0.204, 2.607, 1.11], [0.434, 1.735, 2.318], [-0.41, 1.613, 3.183], [1.778, 1.108, 2.498], [2.399, 0.298, 1.628], [1.847, -0.187, 0.356], [2.683, -0.364, -0.75], [2.156, -0.789, -1.961], [0.796, -1.047, -2.085], [-0.054, -0.906, -0.984], [-1.491, -1.174, -1.081], [-2.496, -0.678, -0.288], [-3.784, -1.139, -0.669], [-3.738, -1.979, -1.746], [-2.136, -2.215, -2.295], [0.491, -0.495, 0.234], [0.715, 2.233, 0.228], [-0.862, 2.706, 0.926], [0.611, 3.594, 1.34], [2.246, 1.318, 3.451], [3.391, -0.057, 1.884], [3.741, -0.153, -0.66], [2.802, -0.909, -2.819], [0.391, -1.353, -3.041], [-2.32, 0.007, 0.528], [-4.698, -0.857, -0.171], [-4.557, -2.472, -2.241], [-0.144, -0.442, 1.108]]}

# O=COCCOc1ccccc1

Angles: O1–C2–O3 126°, C2–O3–C4 115°, O3–C4–C5 112°, C4–C5–O6 108°, C5–O6–C7 117°, O6–C7–C8 116°, O6–C7–C12 124°, C8–C7–C12 120°, C7–C8–C9 120°, C8–C9–C10 121°, C9–C10–C11 119°, C10–C11–C12 121°, C7–C12–C11 119°

{"atoms": ["O", "C", "O", "C", "C", "O", "C", "C", "C", "C", "C", "C", "H", "H", "H", "H", "H", "H", "H", "H", "H", "H"],
 "positions": [[0.34, -3.683, -1.833], [1.077, -3.644, -0.886], [0.766, -3.177, 0.327], [-0.579, -2.694, 0.471], [-0.732, -1.296, -0.067], [0.013, -0.432, 0.768], [0.025, 0.891, 0.442], [0.778, 1.711, 1.283], [0.847, 3.072, 1.039], [0.169, 3.633, -0.043], [-0.574, 2.811, -0.875], [-0.655, 1.437, -0.642], [2.112, -3.992, -0.886], [-1.262, -3.363, -0.047], [-0.77, -2.709, 1.54], [-1.792, -1.026, -0.048], [-0.377, -1.244, -1.098], [1.298, 1.261, 2.116], [1.432, 3.7, 1.696], [0.224, 4.694, -0.232], [-1.103, 3.229, -1.72], [-1.239, 0.819, -1.307]]}

# COC(=O)CC#CCCO

Angles: C1–O2–C3 114°, O2–C3–O4 124°, O2–C3–C5 110°, O4–C3–C5 126°, C3–C5–C6 110°, C5–C6–C7 172°, C6–C7–C8 170°, C7–C8–C9 109°, C8–C9–O10 112°

{"atoms": ["C", "O", "C", "O", "C", "C", "C", "C", "C", "O", "H", "H", "H", "H", "H", "H", "H", "H", "H", "H"],
 "positions": [[0.025, 3.324, 1.831], [-0.56, 2.044, 2.107], [-0.317, 1.112, 1.18], [0.333, 1.309, 0.185], [-0.973, -0.2, 1.568], [-0.67, -1.23, 0.588], [-0.316, -1.97, -0.296], [0.226, -2.652, -1.467], [0.573, -1.602, -2.528], [1.472, -0.631, -2.049], [1.104, 3.231, 1.741], [-0.377, 3.729, 0.907], [-0.238, 3.951, 2.674], [-2.045, -0.024, 1.658], [-0.62, -0.47, 2.563], [1.128, -3.198, -1.188], [-0.491, -3.366, -1.873], [1.059, -2.089, -3.371], [-0.352, -1.14, -2.886], [1.039, -0.13, -1.348]]}

# O=C(CF)C[C@H](O)c1cccs1

Angles: O1–C2–C3 118°, O1–C2–C5 124°, C3–C2–C5 118°, C2–C3–F4 112°, C2–C5–C6 112°, C5–C6–O7 111°, C5–C6–C8 111°, O7–C6–C8 108°, C6–C8–C9 128°, C6–C8–S12 121°, C9–C8–S12 111°, C8–C9–C10 113°, C9–C10–C11 112°, C10–C11–S12 112°, C8–S12–C11 92°

C6 [C@H]: H17, O7, C8 anticlockwise seen from C5

{"atoms": ["O", "C", "C", "F", "C", "C", "O", "C", "C", "C", "C", "S", "H", "H", "H", "H", "H", "H", "H", "H", "H"],
 "positions": [[1.213, -2.775, 0.392], [0.105, -2.329, 0.605], [-0.967, -3.284, 1.089], [-2.164, -2.639, 1.314], [-0.26, -0.883, 0.417], [0.873, -0.074, -0.21], [2.017, -0.081, 0.624], [0.459, 1.343, -0.433], [0.051, 1.92, -1.603], [-0.347, 3.276, -1.441], [-0.228, 3.696, -0.147], [0.369, 2.458, 0.873], [-0.635, -3.748, 2.017], [-1.116, -4.055, 0.335], [-0.528, -0.466, 1.391], [-1.166, -0.826, -0.191], [1.112, -0.508, -1.188], [2.296, -1.0, 0.686], [0.041, 1.392, -2.545], [-0.691, 3.908, -2.244], [-0.435, 4.673, 0.256]]}